Vibrations, computed (isolated molecules, harmonic):

CC(=O)N[C@H]1CO[C@@H](C(N)=O)O[C@H]1/C(F)=N/C1CCCCCC1, C15H24FN3O4:

Frequencies (harmonic, cm-1): 20, 34, 35, 41, 48, 57, 70, 79, 82, 95, 142, 143, 164, 174, 178, 218, 225, 231, 272, 294, 323, 334, 343, 361, 390, 398, 422, 446, 458, 475, 496, 506, 548, 558, 582, 608, 625, 646, 649, 699, 738, 743, 758, 794, 799, 854, 864, 869, 888, 903, 924, 932, 959, 975, 988, 1004, 1034, 1036, 1037, 1048, 1053, 1060, 1066, 1084, 1086, 1113, 1120, 1145, 1152, 1156, 1198, 1208, 1226, 1235, 1257, 1261, 1275, 1281, 1307, 1309, 1319, 1321, 1341, 1350, 1358, 1368, 1374, 1380, 1389, 1391, 1394, 1400, 1401, 1404, 1408, 1423, 1448, 1479, 1487, 1490, 1493, 1495, 1499, 1502, 1509, 1516, 1547, 1617, 1744, 1792, 1795, 3002, 3015, 3018, 3021, 3022, 3026, 3030, 3032, 3041, 3044, 3056, 3061, 3065, 3071, 3076, 3079, 3101, 3104, 3136, 3138, 3158, 3599, 3634, 3738
Zero-point energy: 250.1 kcal/mol
Entropy at 298.15 K (vibrations below 60 cm^-1 counted as 60): 674.5 J/(mol K)
Rotational constants (GHz): 0.466, 0.136, 0.118

C#C[C@H]1[C@]2(C)C[C@H](C(C)(C)C)CCCC[C@H]2C[C@]1(C)C#C, C21H32:

Frequencies (harmonic, cm-1): 36, 47, 62, 76, 98, 110, 124, 156, 175, 186, 197, 214, 217, 232, 244, 255, 259, 264, 288, 292, 299, 319, 332, 351, 368, 376, 394, 403, 415, 437, 452, 457, 460, 468, 490, 535, 583, 589, 622, 635, 643, 644, 647, 652, 743, 767, 781, 822, 833, 841, 878, 896, 906, 908, 946, 948, 956, 960, 972, 985, 991, 1003, 1015, 1034, 1037, 1054, 1064, 1068, 1098, 1126, 1127, 1134, 1148, 1164, 1181, 1185, 1189, 1212, 1216, 1238, 1260, 1267, 1280, 1286, 1297, 1302, 1312, 1316, 1331, 1349, 1360, 1362, 1369, 1389, 1392, 1395, 1400, 1403, 1404, 1405, 1413, 1422, 1430, 1481, 1486, 1488, 1491, 1492, 1494, 1495, 1499, 1499, 1501, 1506, 1512, 1514, 1515, 1524, 1528, 2163, 2166, 3003, 3011, 3015, 3019, 3023, 3025, 3026, 3027, 3030, 3038, 3040, 3043, 3044, 3049, 3058, 3065, 3074, 3078, 3084, 3092, 3097, 3101, 3103, 3107, 3115, 3116, 3118, 3122, 3127, 3138, 3460, 3462
Zero-point energy: 300.1 kcal/mol
Entropy at 298.15 K (vibrations below 60 cm^-1 counted as 60): 636.0 J/(mol K)
Rotational constants (GHz): 0.483, 0.221, 0.181

C#C[C@H]1[C@]2(C)C[C@H](C(C)(C)C)CCCC[C@@H]2C[C@]1(C)C#C, C21H32:

Frequencies (harmonic, cm-1): 31, 42, 45, 74, 100, 109, 116, 156, 169, 176, 198, 204, 220, 230, 235, 255, 265, 270, 290, 295, 301, 313, 338, 350, 354, 376, 395, 427, 433, 448, 465, 467, 473, 488, 498, 533, 572, 579, 628, 635, 640, 644, 651, 680, 747, 761, 775, 803, 815, 860, 870, 889, 915, 929, 936, 946, 948, 950, 958, 967, 985, 1008, 1030, 1033, 1037, 1042, 1061, 1070, 1078, 1105, 1128, 1139, 1149, 1166, 1173, 1182, 1189, 1208, 1217, 1244, 1250, 1262, 1272, 1276, 1284, 1305, 1323, 1326, 1332, 1339, 1344, 1350, 1363, 1380, 1392, 1395, 1400, 1403, 1405, 1410, 1414, 1417, 1431, 1478, 1484, 1489, 1490, 1491, 1493, 1497, 1498, 1504, 1506, 1510, 1511, 1513, 1519, 1523, 1536, 2163, 2166, 3005, 3016, 3024, 3025, 3026, 3030, 3031, 3041, 3043, 3044, 3045, 3046, 3051, 3054, 3061, 3069, 3084, 3090, 3093, 3097, 3101, 3105, 3106, 3107, 3116, 3120, 3123, 3125, 3129, 3136, 3460, 3462
Zero-point energy: 300.2 kcal/mol
Entropy at 298.15 K (vibrations below 60 cm^-1 counted as 60): 636.5 J/(mol K)
Rotational constants (GHz): 0.490, 0.228, 0.183

C#C[C@H](C=O)/C=C/Cl, C6H5ClO:

Frequencies (harmonic, cm-1): 58, 86, 114, 152, 197, 267, 326, 378, 456, 500, 642, 664, 668, 806, 856, 936, 965, 981, 1058, 1106, 1237, 1245, 1319, 1331, 1403, 1674, 1785, 2178, 2956, 3071, 3190, 3222, 3460
Zero-point energy: 56.2 kcal/mol
Entropy at 298.15 K (vibrations below 60 cm^-1 counted as 60): 392.6 J/(mol K)
Rotational constants (GHz): 2.512, 0.904, 0.692